## Conformers (computed, gas phase, atoms numbered as in the SMILES, hydrogens last, ±0.4 kJ/mol)

### NCC/C=C/C(=O)CS

| conformer | shape | energy above the lowest (kJ/mol) |
| --- | --- | --- |
| 1 | H10-N1-C2-C3 -64°; N1-C2-C3-C4 66°; C2-C3-C4-C5 -114°; C4-C5-C6-O7 -2°; C5-C6-C8-S9 -180° | 0.0 |
| 2 | H10-N1-C2-C3 60°; N1-C2-C3-C4 62°; C2-C3-C4-C5 -113°; C4-C5-C6-O7 180°; C5-C6-C8-S9 -79° | 0.0 |
| 3 | H10-N1-C2-C3 -64°; N1-C2-C3-C4 67°; C2-C3-C4-C5 -112°; C4-C5-C6-O7 -179°; C5-C6-C8-S9 179° | 1.9 |
| 4 | H10-N1-C2-C3 -176°; N1-C2-C3-C4 176°; C2-C3-C4-C5 118°; C4-C5-C6-O7 -178°; C5-C6-C8-S9 -83° | 4.0 |
| 5 | H10-N1-C2-C3 -177°; N1-C2-C3-C4 176°; C2-C3-C4-C5 117°; C4-C5-C6-O7 -179°; C5-C6-C8-S9 177° | 4.0 |

### NCC/C=C\C(=O)CS

| conformer | shape | energy above the lowest (kJ/mol) |
| --- | --- | --- |
| 1 | H10-N1-C2-C3 50°; N1-C2-C3-C4 62°; C2-C3-C4-C5 -99°; C4-C5-C6-O7 17°; C5-C6-C8-S9 -76° | 0.0 |
| 2 | H10-N1-C2-C3 -67°; N1-C2-C3-C4 -179°; C2-C3-C4-C5 -88°; C4-C5-C6-O7 16°; C5-C6-C8-S9 -75° | 2.4 |
| 3 | H10-N1-C2-C3 -67°; N1-C2-C3-C4 -63°; C2-C3-C4-C5 -159°; C4-C5-C6-O7 -11°; C5-C6-C8-S9 72° | 2.7 |
| 4 | H10-N1-C2-C3 -72°; N1-C2-C3-C4 60°; C2-C3-C4-C5 90°; C4-C5-C6-O7 -13°; C5-C6-C8-S9 -70° | 5.1 |
| 5 | H10-N1-C2-C3 -55°; N1-C2-C3-C4 -60°; C2-C3-C4-C5 -87°; C4-C5-C6-O7 16°; C5-C6-C8-S9 -73° | 5.4 |